# Conformers, calculated (gas phase, atoms numbered as in the SMILES, hydrogens last, ±0.4 kJ/mol)

## C1C[C@H]2SCC[C@H]2N1

conformer: shape, ΔE (kJ/mol)
1: differs in other angles, 0.0
2: differs in other angles, 2.6
3: differs in other angles, 9.1

## C1C[C@H]2SCC[C@H]2SCO1

1: differs in other angles, 0.0
2: differs in other angles, 5.0
3: differs in other angles, 8.8
4: differs in other angles, 10.0

## C1C[C@H]2SCCSC[C@H]2N1

1: differs in other angles, 0.0
2: differs in other angles, 2.0
3: differs in other angles, 7.0
4: differs in other angles, 16.1
5: differs in other angles, 21.4

## C1C[C@H]2SCCSC[C@@H]2N1

1: differs in other angles, 0.0
2: differs in other angles, 1.0
3: differs in other angles, 8.2
4: differs in other angles, 16.2

## C1C[C@H]2SCN[C@H]2CS1

1: S4 on C3 equatorial; N6 on C7 axial, 0.0
2: S4 on C3 axial; N6 on C7 equatorial, 4.8
3: differs in other angles, 16.8
4: S4 on C3 equatorial; N6 on C7 axial, 21.3
5: differs in other angles, 25.2

## C1C[C@H]2SCO[C@H]2N1

1: differs in other angles, 0.0
2: differs in other angles, 3.2